Computed positions (Å), a relaxed molecule. Atoms in the order of the SMILES, hydrogens last

atom x y z
C1 -2.096 -1.344 -2.049
C2 -1.400 -0.758 -0.854
O3 -1.893 0.160 -0.205
N4 -0.200 -1.283 -0.524
C5 0.528 -0.766 0.615
C6 1.104 0.658 0.375
C7 2.555 0.638 0.265
N8 3.713 0.652 0.251
B9 0.601 1.715 1.486
O10 -0.720 1.858 1.692
O11 1.458 2.465 2.221
H12 -2.224 -0.562 -2.794
H13 -1.555 -2.178 -2.489
H14 -3.085 -1.675 -1.743
H15 0.201 -2.003 -1.096
H16 -0.154 -0.745 1.462
H17 1.330 -1.462 0.845
H18 0.708 1.022 -0.577
H19 -1.253 1.307 1.096
H20 2.383 2.301 2.025

SMILES: CC(=O)NC[C@H](C#N)B(O)O